A relaxed molecule: computed positions (Å); atoms in the order of the SMILES, hydrogens last

CC(=O)O/C=C/[C@H]1C[C@H]1c1ccco1

| atom | x (Å) | y (Å) | z (Å) |
| --- | --- | --- | --- |
| C1 | -1.33 | -4.13 | -0.53 |
| C2 | -0.65 | -3.10 | 0.31 |
| O3 | 0.32 | -3.27 | 1.00 |
| O4 | -1.29 | -1.90 | 0.19 |
| C5 | -0.78 | -0.84 | 0.91 |
| C6 | -1.33 | 0.36 | 0.78 |
| C7 | -0.83 | 1.57 | 1.47 |
| C8 | 0.55 | 1.65 | 2.05 |
| C9 | 0.24 | 2.44 | 0.81 |
| C10 | 0.83 | 2.02 | -0.46 |
| C11 | 1.90 | 1.26 | -0.79 |
| C12 | 1.92 | 1.17 | -2.22 |
| C13 | 0.85 | 1.89 | -2.64 |
| O14 | 0.17 | 2.41 | -1.59 |
| H15 | -1.36 | -3.79 | -1.57 |
| H16 | -2.36 | -4.26 | -0.19 |
| H17 | -0.79 | -5.07 | -0.46 |
| H18 | 0.05 | -1.09 | 1.56 |
| H19 | -2.16 | 0.48 | 0.10 |
| H20 | -1.59 | 2.14 | 1.98 |
| H21 | 0.68 | 2.18 | 2.98 |
| H22 | 1.19 | 0.79 | 1.93 |
| H23 | 0.10 | 3.51 | 0.93 |
| H24 | 2.60 | 0.82 | -0.10 |
| H25 | 2.63 | 0.66 | -2.84 |
| H26 | 0.46 | 2.12 | -3.62 |

Bonds of each atom but hydrogen, with their lengths:
C1: C2 1.49, H15 1.09, H16 1.09, H17 1.09
C2: C1 1.49, O3 1.20, O4 1.37
O3: C2 1.20
O4: C2 1.37, C5 1.38
C5: O4 1.38, C6 1.33, H18 1.08
C6: C5 1.33, C7 1.48, H19 1.08
C7: C6 1.48, C8 1.50, C9 1.53, H20 1.08
C8: C7 1.50, C9 1.50, H21 1.08, H22 1.08
C9: C7 1.53, C8 1.50, C10 1.46, H23 1.09
C10: C9 1.46, C11 1.35, O14 1.37
C11: C10 1.35, C12 1.43, H24 1.08
C12: C11 1.43, C13 1.36, H25 1.07
C13: C12 1.36, O14 1.35, H26 1.08
O14: C10 1.37, C13 1.35

C5=C6 E: O4 and C7 on opposite sides